Calculated tautomeric equilibria (isolated molecules, 298.15 K, from a machine-learned potential, ±0.5 kcal/mol)

tautomer A: tautomer B, ΔH (A to B) (kcal/mol), ΔG (A to B) (kcal/mol)
COCC(CCCc1ccccc1)=C(O)OC: COCC(CCCc1ccccc1)C(=O)OC, -24.2, -24.0
COCC(CCO)=C(C)O: COCC(CCO)C(C)=O, -9.8, -9.9
C=C(O)C(CCO)COC: COCC(CCO)C(C)=O, -11.6, -12.5
COCC(CCS(C)(=O)=O)=C(O)OC: COCC(CCS(C)(=O)=O)C(=O)OC, -22.0, -22.2
COCCC(C=C(O)O)=C(O)O: COCCC(CC(=O)O)C(=O)O, -39.3, -39.1
COCCC(C=C(O)O)C(=O)O: COCCC(CC(=O)O)C(=O)O, -21.3, -20.6
COCCC(CC(=O)O)=C(O)O: COCCC(CC(=O)O)C(=O)O, -18.3, -17.4
C=C(O)NC(CCOC)CC1CC1: COCCC(CC1CC1)NC(C)=O, -26.5, -26.8
COCCC(CC1CC1)N=C(C)O: COCCC(CC1CC1)NC(C)=O, -9.5, -11.0
COCCC(CS)=C(O)OC: COCCC(CS)C(=O)OC, -21.4, -21.3